Reaction enthalpies from bond strengths, computed (gas phase, 298.15 K, bond dissociation enthalpies in kJ/mol, machine-learned potential, ±2 kJ/mol)

CC(=O)NCOC(=O)NCCO + S → OCS + CNC(=O)OCNC(C)=O; broken C-C in CC(=O)NCOC(=O)NCCO 344.0, S-H in S 380.5; formed C-S in OCS 304.6, C-H in CNC(=O)OCNC(C)=O 394.0; ΔH 724.5 - 698.6 = 25.9 kJ/mol